## Computed bond strengths (isolated molecules, 298.15 K, ±2 kJ/mol)

### Nc1ncc(C=O)cn1

bond: radicals formed, bond dissociation enthalpy (kJ/mol)
C-N: [NH2] (amino radical) + O=Cc1cn[c]nc1, 479
C-C: Nc1nc[c]cn1 + [CH]=O (formyl radical), 428
N-H: [NH]c1ncc(C=O)cn1 + [H] (hydrogen atom), 446
C-H: Nc1n[c]c(C=O)cn1 + [H] (hydrogen atom), 446
C-H: Nc1ncc([C]=O)cn1 + [H] (hydrogen atom), 379

### Nc1ncc(CO)cn1

C-N: [NH2] (amino radical) + OCc1cn[c]nc1, 467
C-C: Nc1nc[c]cn1 + [CH2]O, 426
C-O: [CH2]c1cnc(N)nc1 + [OH] (hydroxyl radical), 341
N-H: [NH]c1ncc(CO)cn1 + [H] (hydrogen atom), 435
C-H: Nc1n[c]c(CO)cn1 + [H] (hydrogen atom), 446
C-H: Nc1ncc([CH]O)cn1 + [H] (hydrogen atom), 354
O-H: Nc1ncc(C[O])cn1 + [H] (hydrogen atom), 446

### Nc1ncc(F)cn1

C-N: [NH2] (amino radical) + Fc1cn[c]nc1, 465
C-F: Nc1nc[c]cn1 + [F] (fluorine atom), 523
N-H: [NH]c1ncc(F)cn1 + [H] (hydrogen atom), 430
C-H: Nc1n[c]c(F)cn1 + [H] (hydrogen atom), 449

### O=C(O)c1cnc(Br)nc1

C-O: O=[C]c1cnc(Br)nc1 + [OH] (hydroxyl radical), 462
C-C: O=[C]O + Brc1nc[c]cn1, 449
C-Br: O=C(O)c1cn[c]nc1 + [Br] (bromine atom), 325
O-H: [O]C(=O)c1cnc(Br)nc1 + [H] (hydrogen atom), 467
C-H: O=C(O)c1[c]nc(Br)nc1 + [H] (hydrogen atom), 455